**Heats of reaction (computed, gas phase, 298.15 K, ±2 to 4 kJ/mol)**

reaction,type,ΔH (kJ/mol)
CC#Cc1ccon1 + O[N+](=O)[O-] (nitric acid) = CC#Cc1cc([N+](=O)[O-])on1 + O (water),nitration of the aromatic ring with nitric acid,-86
CC#Cc1ccon1 + ClCl (chlorine) = ClCC#Cc1ccon1 + Cl (hydrogen chloride),chlorination of a saturated carbon,-97
CC#Cc1ccon1 + ClCl (chlorine) = CC#Cc1cc(Cl)on1 + Cl (hydrogen chloride),chlorination of the aromatic ring,-108
CC#Cc1ccon1 + ClCl (chlorine) = CC#Cc1nocc1Cl + Cl (hydrogen chloride),chlorination of the aromatic ring,-101
CC#Cc1ccon1 + O[N+](=O)[O-] (nitric acid) = CC#Cc1nocc1[N+](=O)[O-] + O (water),nitration of the aromatic ring with nitric acid,-93
CC#Cc1ccon1 + [H][H] (hydrogen) = CC=Cc1ccon1,hydrogenation of the C#C bond to C=C,-177
O=C(O)C(Cc1cccs1)Oc1ccccc1 + C (methane) = CC(Oc1ccccc1)C(=O)O + Cc1cccs1 (2-methylthiophene),exchange of groups with methane,10
O=C(O)C(Cc1cccs1)Oc1ccccc1 + CO (methanol) = COC(=O)C(Cc1cccs1)Oc1ccccc1 + O (water),esterification with methanol,-24
O=C(O)C(Cc1cccs1)Oc1ccccc1 + ClCl (chlorine) = O=C(O)C(Cl)(Cc1cccs1)Oc1ccccc1 + Cl (hydrogen chloride),chlorination of a saturated carbon,-116
O=C(O)C(Cc1cccs1)Oc1ccccc1 + C (methane) = CC(=O)O (acetic acid) + c1ccc(OCCc2cccs2)cc1,exchange of groups with methane,4
O=C(O)C(Cc1cccs1)Oc1ccccc1 + ClCl (chlorine) = O=C(O)C(Cc1cccs1)Oc1ccc(Cl)cc1 + Cl (hydrogen chloride),chlorination of the aromatic ring,-121
O=C(O)C(Cc1cccs1)Oc1ccccc1 + O[N+](=O)[O-] (nitric acid) = O=C(O)C(Cc1cccs1)Oc1cccc([N+](=O)[O-])c1 + O (water),nitration of the aromatic ring with nitric acid,-128
O=C(O)C(Cc1cccs1)Oc1ccccc1 + O[N+](=O)[O-] (nitric acid) = O=C(O)C(Cc1cccs1)Oc1ccc([N+](=O)[O-])cc1 + O (water),nitration of the aromatic ring with nitric acid,-131
O=C(O)C(Cc1cccs1)Oc1ccccc1 + CN (methylamine) = CNC(=O)C(Cc1cccs1)Oc1ccccc1 + O (water),condensation of the acid with methylamine,-48
COC(=O)CN(C)C(=O)CC(F)(F)F + O (water) = CN(CC(=O)O)C(=O)CC(F)(F)F + CO (methanol),hydrolysis of the C(=O)-O bond,22
COC(=O)CN(C)C(=O)CC(F)(F)F + ClCl (chlorine) = COC(=O)CN(C)C(=O)C(Cl)C(F)(F)F + Cl (hydrogen chloride),chlorination of a saturated carbon,-90
COC(=O)CN(C)C(=O)CC(F)(F)F + C (methane) = CN(C)C(=O)CC(F)(F)F + COC(C)=O (methyl acetate),exchange of groups with methane,13
COC(=O)CN(C)C(=O)CC(F)(F)F + C (methane) = CCC(F)(F)F + COC(=O)CN(C)C=O,exchange of groups with methane,7
COC(=O)CN(C)C(=O)CC(F)(F)F + ClCl (chlorine) = CN(CC(=O)OCCl)C(=O)CC(F)(F)F + Cl (hydrogen chloride),chlorination of a saturated carbon,-117
COC(=O)CN(C)C(=O)CC(F)(F)F + O (water) = CNCC(=O)OC + O=C(O)CC(F)(F)F,hydrolysis of the C(=O)-N bond,26